**Isomers (calculated, isolated molecules, 298.15 K, ±1 kJ/mol)**

C5H7FO3:

{"isomer": "CC(=O)O/C=C/[C@H](O)F", "relative_enthalpy_kj_per_mol": 0.0}
{"isomer": "CC(=O)O/C=C\\[C@H](O)F", "relative_enthalpy_kj_per_mol": 1.9}

C11H12ClNO3S:

{"isomer": "N[C@H]1[C@H](C(=O)O)SC[C@@]1(Cl)Oc1ccccc1", "relative_enthalpy_kj_per_mol": 0.0}
{"isomer": "N[C@H]1[C@@H](C(=O)O)SC[C@@]1(Cl)Oc1ccccc1", "relative_enthalpy_kj_per_mol": 8.5}
{"isomer": "N[C@H]1[C@H](C(=O)O)SC[C@]1(Cl)Oc1ccccc1", "relative_enthalpy_kj_per_mol": 7.7}
{"isomer": "N[C@H]1[C@@H](C(=O)O)SC[C@]1(Cl)Oc1ccccc1", "relative_enthalpy_kj_per_mol": 7.2}

C13H15F3N2O2:

{"isomer": "CC(C)[C@H]1C[C@@H]1C(=O)Nc1cccc(OC(F)(F)F)n1", "relative_enthalpy_kj_per_mol": 0.0}
{"isomer": "CC(C)[C@H]1C[C@H]1C(=O)Nc1cccc(OC(F)(F)F)n1", "relative_enthalpy_kj_per_mol": 4.6}

C6H10S2:

{"isomer": "C1C[C@H]2CSC[C@H]2S1", "relative_enthalpy_kj_per_mol": 0.0}
{"isomer": "C1C[C@H]2CSC[C@@H]2S1", "relative_enthalpy_kj_per_mol": 13.9}

C5H13N3:

{"isomer": "C/N=C(\\CN)N(C)C", "relative_enthalpy_kj_per_mol": 0.0}
{"isomer": "C/N=C(/CN)N(C)C", "relative_enthalpy_kj_per_mol": 9.8}

C14H19NOS:

{"isomer": "C(=C/[C@H]1CCCCCS1)/[C@H]1Cc2occc2N1", "relative_enthalpy_kj_per_mol": 0.8}
{"isomer": "C(=C\\[C@H]1CCCCCS1)/[C@H]1Cc2occc2N1", "relative_enthalpy_kj_per_mol": 4.3}
{"isomer": "C(=C\\[C@@H]1CCCCCS1)/[C@H]1Cc2occc2N1", "relative_enthalpy_kj_per_mol": 0.0}
{"isomer": "C(=C/[C@@H]1CCCCCS1)/[C@H]1Cc2occc2N1", "relative_enthalpy_kj_per_mol": 8.9}